# Calculated bond dissociation enthalpies of O=[N+]([O-])c1ccc(CO)s1 (isolated molecules, 298.15 K, from a machine-learned potential, ±2 kJ/mol)

bond: radicals formed | bond dissociation enthalpy (kJ/mol)
C-C: O=[N+]([O-])c1cc[c]s1 + [CH2]O | 435
C-O: [CH2]c1ccc([N+](=O)[O-])s1 + [OH] (hydroxyl radical) | 322
C-H: O=[N+]([O-])c1[c]cc(CO)s1 + [H] (hydrogen atom) | 495
C-H: O=[N+]([O-])c1c[c]c(CO)s1 + [H] (hydrogen atom) | 485
C-H: O=[N+]([O-])c1ccc([CH]O)s1 + [H] (hydrogen atom) | 331
O-H: [O]Cc1ccc([N+](=O)[O-])s1 + [H] (hydrogen atom) | 444
C-N: O=[N+][O-] + OCc1cc[c]s1 | 310